## Conformers of O/N=C(/O)C[SiH3], computed (gas phase, atoms numbered as in the SMILES, hydrogens last, from a machine-learned potential, ±0.1 kcal/mol)

| conformer | shape | ΔE (kcal/mol) |
| --- | --- | --- |
| 1 | H7-O1-N2-C3 179°; N2-C3-O4-H8 -2°; N2-C3-C5-Si6 87° | 0.00 |
| 2 | H7-O1-N2-C3 -180°; N2-C3-O4-H8 -177°; N2-C3-C5-Si6 -89° | 5.13 |

13
O/N=C(/O)C[SiH3] conformer 1, 0.00 kcal/mol
O 2.040 -0.711 -0.074
N 1.107 -1.186 0.877
C 0.126 -0.376 0.979
O -0.866 -0.701 1.838
C -0.093 0.886 0.235
Si -0.967 0.584 -1.408
H 2.717 -1.389 -0.039
H -0.637 -1.556 2.221
H 0.867 1.356 0.030
H -0.701 1.553 0.845
H -2.258 -0.085 -1.166
H -0.131 -0.261 -2.277
H -1.205 1.885 -2.061

13
O/N=C(/O)C[SiH3] conformer 2, 5.13 kcal/mol
O 2.133 0.103 -0.687
N 1.567 1.189 0.022
C 0.509 0.805 0.621
O -0.144 1.777 1.307
C -0.083 -0.561 0.585
Si -1.283 -0.752 -0.857
H 2.905 0.515 -1.080
H -0.896 1.386 1.754
H -0.605 -0.767 1.522
H 0.713 -1.294 0.472
H -2.369 0.237 -0.704
H -1.862 -2.109 -0.823
H -0.585 -0.530 -2.131